Computed geometry of CC[C@H](CO)[C@@H]1CO1, C6H12O2 (isolated molecules, Å, at the energy minimum)

Rotational constants (GHz): 2.398, 1.756, 1.098

20
CC[C@H](CO)[C@@H]1CO1 C6H12O2
C 2.01 1.05 -0.06
C 0.98 0.45 -1.01
C -0.05 -0.43 -0.32
C -0.99 -1.07 -1.33
O -1.79 -2.10 -0.77
C -0.84 0.37 0.68
C -0.64 0.27 2.12
O -1.77 -0.35 1.50
H 2.75 1.63 -0.60
H 1.54 1.70 0.68
H 2.54 0.26 0.48
H 1.49 -0.15 -1.77
H 0.47 1.25 -1.55
H 0.46 -1.24 0.22
H -0.41 -1.53 -2.13
H -1.62 -0.29 -1.78
H -2.10 -1.79 0.08
H -1.25 1.30 0.30
H -0.88 1.10 2.77
H 0.11 -0.43 2.49